## Bond dissociation enthalpy by substituent, computed (gas phase, 298.15 K, machine-learned potential, ±0.02 eV)

substituent      molecule                          product                                   bond dissociation enthalpy (eV)
bromo            CS(=O)(=O)C1CN(Br)CCO1            CS(=O)(=O)[C]1CN(Br)CCO1 + [H]            4.110
acetamido        CC(=O)NN1CCOC(S(C)(=O)=O)C1       CC(=O)NN1CCO[C](S(C)(=O)=O)C1 + [H]       4.111
ethyl            CCN1CCOC(S(C)(=O)=O)C1            CCN1CCO[C](S(C)(=O)=O)C1 + [H]            4.120
amino            CS(=O)(=O)C1CN(N)CCO1             CS(=O)(=O)[C]1CN(N)CCO1 + [H]             4.123
vinyl            C=CN1CCOC(S(C)(=O)=O)C1           C=CN1CCO[C](S(C)(=O)=O)C1 + [H]           4.123
hydroxymethyl    CS(=O)(=O)C1CN(CO)CCO1            CS(=O)(=O)[C]1CN(CO)CCO1 + [H]            4.126
acetyl           CC(=O)N1CCOC(S(C)(=O)=O)C1        CC(=O)N1CCO[C](S(C)(=O)=O)C1 + [H]        4.127
dimethylamino    CN(C)N1CCOC(S(C)(=O)=O)C1         CN(C)N1CCO[C](S(C)(=O)=O)C1 + [H]         4.130
fluoro           CS(=O)(=O)C1CN(F)CCO1             CS(=O)(=O)[C]1CN(F)CCO1 + [H]             4.138
cyano            CS(=O)(=O)C1CN(C#N)CCO1           CS(=O)(=O)[C]1CN(C#N)CCO1 + [H]           4.150
nitro            CS(=O)(=O)C1CN([N+](=O)[O-])CCO1  CS(=O)(=O)[C]1CN([N+](=O)[O-])CCO1 + [H]  4.152
methoxycarbonyl  COC(=O)N1CCOC(S(C)(=O)=O)C1       COC(=O)N1CCO[C](S(C)(=O)=O)C1 + [H]       4.180